**Conformers, computed (isolated molecules, atoms numbered as in the SMILES, hydrogens last, ±0.4 kJ/mol)**

OCCOCc1nnc[nH]1:

| conformer | shape | relative energy (kJ/mol) |
| --- | --- | --- |
| 1 | H11-O1-C2-C3 168°; O1-C2-C3-O4 -69°; C2-C3-O4-C5 152°; C3-O4-C5-C6 -74°; O4-C5-C6-N7 168°; hydrogen bond N10-H···O1 2.03 Å | 0.00 |
| 2 | H11-O1-C2-C3 -95°; O1-C2-C3-O4 80°; C2-C3-O4-C5 -65°; C3-O4-C5-C6 103°; O4-C5-C6-N7 -98°; hydrogen bond O1-H···N7 1.92 Å | 3.23 |
| 3 | H11-O1-C2-C3 -86°; O1-C2-C3-O4 -69°; C2-C3-O4-C5 150°; C3-O4-C5-C6 -76°; O4-C5-C6-N7 163°; hydrogen bond N10-H···O1 2.14 Å | 4.52 |
| 4 | H11-O1-C2-C3 -52°; O1-C2-C3-O4 61°; C2-C3-O4-C5 -175°; C3-O4-C5-C6 -71°; O4-C5-C6-N7 132° | 5.55 |
| 5 | H11-O1-C2-C3 51°; O1-C2-C3-O4 -63°; C2-C3-O4-C5 172°; C3-O4-C5-C6 177°; O4-C5-C6-N7 154° | 7.45 |

OCCO/N=C(/NO)c1nnns1:

| conformer | shape | relative energy (kJ/mol) |
| --- | --- | --- |
| 1 | H14-O1-C2-C3 50°; O1-C2-C3-O4 -80°; C2-C3-O4-N5 61°; C3-O4-N5-C6 -176°; N5-C6-N7-O8 -28°; hydrogen bond O1-H···N5 2.10 Å | 0.00 |
| 2 | H14-O1-C2-C3 -50°; O1-C2-C3-O4 81°; C2-C3-O4-N5 -62°; C3-O4-N5-C6 -177°; N5-C6-N7-O8 123°; hydrogen bond O1-H···N5 2.15 Å | 2.86 |
| 3 | H14-O1-C2-C3 64°; O1-C2-C3-O4 -62°; C2-C3-O4-N5 -73°; C3-O4-N5-C6 179°; N5-C6-N7-O8 122° | 3.21 |
| 4 | H14-O1-C2-C3 -59°; O1-C2-C3-O4 67°; C2-C3-O4-N5 -176°; C3-O4-N5-C6 -177°; N5-C6-N7-O8 -122° | 4.82 |
| 5 | H14-O1-C2-C3 66°; O1-C2-C3-O4 62°; C2-C3-O4-N5 177°; C3-O4-N5-C6 173°; N5-C6-N7-O8 -123°; hydrogen bond O8-H···N10 2.30 Å | 9.71 |

OCCO/N=C(\NO)c1nnns1:

| conformer | shape | relative energy (kJ/mol) |
| --- | --- | --- |
| 1 | H14-O1-C2-C3 -171°; O1-C2-C3-O4 66°; C2-C3-O4-N5 72°; C3-O4-N5-C6 -169°; N5-C6-N7-O8 141° | 0.00 |
| 2 | H14-O1-C2-C3 -59°; O1-C2-C3-O4 61°; C2-C3-O4-N5 75°; C3-O4-N5-C6 -173°; N5-C6-N7-O8 -55° | 1.62 |
| 3 | H14-O1-C2-C3 -177°; O1-C2-C3-O4 69°; C2-C3-O4-N5 174°; C3-O4-N5-C6 171°; N5-C6-N7-O8 -142° | 2.62 |
| 4 | H14-O1-C2-C3 -177°; O1-C2-C3-O4 -178°; C2-C3-O4-N5 -75°; C3-O4-N5-C6 174°; N5-C6-N7-O8 -140°; hydrogen bond O8-H···N10 2.27 Å | 2.85 |
| 5 | H14-O1-C2-C3 77°; O1-C2-C3-O4 179°; C2-C3-O4-N5 74°; C3-O4-N5-C6 179°; N5-C6-N7-O8 -141° | 3.07 |

OCCO/N=C\[C@]12CCC[C@@H]1CCO2:

| conformer | shape | relative energy (kJ/mol) |
| --- | --- | --- |
| 1 | H15-O1-C2-C3 -56°; O1-C2-C3-O4 57°; C2-C3-O4-N5 77°; C3-O4-N5-C6 -150°; N5-C6-C7-C8 -74°; hydrogen bond O1-H···O14 1.97 Å | 0.00 |
| 2 | H15-O1-C2-C3 55°; O1-C2-C3-O4 -60°; C2-C3-O4-N5 141°; C3-O4-N5-C6 -153°; N5-C6-C7-C8 -76°; hydrogen bond O1-H···O14 1.98 Å | 6.26 |

OCCO/N=C/c1ccnc(/C=N/[C@H]2CCC[C@H]3OCO[C@@H]32)c1F:

| conformer | shape | relative energy (kJ/mol) |
| --- | --- | --- |
| 1 | H25-O1-C2-C3 -56°; O1-C2-C3-O4 65°; C2-C3-O4-N5 -171°; C3-O4-N5-C6 -177°; N5-C6-C7-C8 1°; N13 on C14 equatorial; O19 on C18 equatorial; O21 on C22 equatorial | 0.00 |
| 2 | H25-O1-C2-C3 49°; O1-C2-C3-O4 -81°; C2-C3-O4-N5 58°; C3-O4-N5-C6 178°; N5-C6-C7-C8 178°; N13 on C14 equatorial; O19 on C18 equatorial; O21 on C22 equatorial; hydrogen bond O1-H···N5 2.13 Å | 5.00 |
| 3 | H25-O1-C2-C3 177°; O1-C2-C3-O4 178°; C2-C3-O4-N5 75°; C3-O4-N5-C6 -179°; N5-C6-C7-C8 -4°; N13 on C14 equatorial; O19 on C18 equatorial; O21 on C22 equatorial | 6.77 |
| 4 | H25-O1-C2-C3 -57°; O1-C2-C3-O4 65°; C2-C3-O4-N5 -172°; C3-O4-N5-C6 -178°; N5-C6-C7-C8 1°; N13 on C14 equatorial; O19 on C18 equatorial; O21 on C22 equatorial | 8.26 |
| 5 | H25-O1-C2-C3 -72°; O1-C2-C3-O4 179°; C2-C3-O4-N5 177°; C3-O4-N5-C6 178°; N5-C6-C7-C8 -5°; N13 on C14 equatorial; O19 on C18 equatorial; O21 on C22 equatorial | 9.75 |

OCCO/N=C/c1ccnc(/C=N\[C@H]2CCC[C@H]3OCO[C@H]32)c1F:

| conformer | shape | relative energy (kJ/mol) |
| --- | --- | --- |
| 1 | H25-O1-C2-C3 54°; O1-C2-C3-O4 -61°; C2-C3-O4-N5 -76°; C3-O4-N5-C6 178°; N5-C6-C7-C8 -2°; N13 on C14 equatorial; O19 on C18 equatorial; O21 on C22 axial | 0.00 |
| 2 | H25-O1-C2-C3 -44°; O1-C2-C3-O4 77°; C2-C3-O4-N5 -68°; C3-O4-N5-C6 -179°; N5-C6-C7-C8 -8°; N13 on C14 equatorial; O19 on C18 equatorial; O21 on C22 axial; hydrogen bond O1-H···N5 2.11 Å | 3.04 |
| 3 | H25-O1-C2-C3 -55°; O1-C2-C3-O4 61°; C2-C3-O4-N5 74°; C3-O4-N5-C6 179°; N5-C6-C7-C8 -5°; N13 on C14 equatorial; O19 on C18 equatorial; O21 on C22 axial | 3.58 |
| 4 | H25-O1-C2-C3 -56°; O1-C2-C3-O4 64°; C2-C3-O4-N5 -174°; C3-O4-N5-C6 180°; N5-C6-C7-C8 -4° | 6.83 |
| 5 | H25-O1-C2-C3 -58°; O1-C2-C3-O4 65°; C2-C3-O4-N5 -171°; C3-O4-N5-C6 -178°; N5-C6-C7-C8 -1° | 9.22 |